Isomers of C9H8ClF (calculated, gas phase, 298.15 K, ±0.9 kJ/mol):

{"isomer": "F[C@@H]1C[C@@H]1c1ccc(Cl)cc1", "enthalpy_above_the_lowest_of_these_kj_per_mol": 5.6}
{"isomer": "F[C@@H]1C[C@H]1c1ccc(Cl)cc1", "enthalpy_above_the_lowest_of_these_kj_per_mol": 0.0}